Molecules relaxed and distorted: computed positions (Å); atoms in the order of the SMILES, hydrogens last

CO/C(CC(N)=O)=N/Cc1ccc([N+](=O)[O-])cc1

10.3 kcal/mol higher:
atom  x (Å)   y (Å)   z (Å)
C1    1.161   -0.663  -3.398
O2    -0.029  0.117   -3.258
C3    -0.785  -0.167  -2.171
C4    -1.958  0.777   -2.108
C5    -1.621  2.007   -1.276
N6    -0.611  2.758   -1.775
O7    -2.168  2.257   -0.333
N8    -0.443  -1.084  -1.371
C9    -1.200  -1.307  -0.149
C10   -0.328  -0.978  1.037
C11   0.721   -1.828  1.387
C12   1.553   -1.527  2.454
C13   1.317   -0.357  3.161
N14   2.194   -0.025  4.291
O15   1.980   1.020   4.888
O16   3.087   -0.813  4.566
C17   0.285   0.509   2.840
C18   -0.540  0.189   1.768
H19   1.651   -0.282  -4.288
H20   0.912   -1.714  -3.517
H21   1.795   -0.548  -2.523
H22   -2.203  1.081   -3.124
H23   -2.826  0.308   -1.658
H24   -0.282  3.536   -1.233
H25   -0.077  2.436   -2.562
H26   -1.468  -2.364  -0.116
H27   -2.120  -0.722  -0.084
H28   0.888   -2.731  0.814
H29   2.367   -2.172  2.745
H30   0.140   1.407   3.419
H31   -1.345  0.857   1.491

Relaxed:
atom  x (Å)   y (Å)   z (Å)
C1    1.161   -0.663  -3.398
O2    -0.029  0.117   -3.258
C3    -0.785  -0.167  -2.171
C4    -1.958  0.777   -2.108
C5    -1.621  2.007   -1.276
N6    -0.611  2.758   -1.775
O7    -2.216  2.279   -0.251
N8    -0.443  -1.084  -1.371
C9    -1.200  -1.307  -0.149
C10   -0.328  -0.978  1.037
C11   0.721   -1.828  1.387
C12   1.553   -1.527  2.454
C13   1.317   -0.357  3.161
N14   2.194   -0.025  4.291
O15   1.980   1.020   4.888
O16   3.087   -0.813  4.566
C17   0.285   0.509   2.840
C18   -0.540  0.189   1.768
H19   1.651   -0.282  -4.288
H20   0.912   -1.714  -3.517
H21   1.795   -0.548  -2.523
H22   -2.203  1.081   -3.124
H23   -2.826  0.308   -1.658
H24   -0.282  3.536   -1.233
H25   -0.077  2.436   -2.562
H26   -1.468  -2.364  -0.116
H27   -2.120  -0.722  -0.084
H28   0.888   -2.731  0.814
H29   2.367   -2.172  2.745
H30   0.140   1.407   3.419
H31   -1.345  0.857   1.491

C=C[C@H](C[C@@H](C=C)[S@@](C)=O)C1CC1

9.4 kcal/mol higher:
atom  x (Å)   y (Å)   z (Å)
C1    1.975   2.499   -0.129
C2    1.911   1.181   -0.138
C3    0.735   0.411   -0.656
C4    0.157   -0.543  0.402
C5    -0.421  0.235   1.590
C6    -1.770  0.881   1.423
C7    -2.524  0.764   0.312
S8    -0.471  -0.797  3.118
C9    -1.535  -2.125  2.517
O10   0.834   -1.392  3.296
C11   1.132   -0.461  -1.857
C12   0.139   -0.767  -2.878
C13   1.221   0.185   -3.199
H14   1.144   3.132   -0.457
H15   2.839   3.045   0.281
H16   2.762   0.593   0.252
H17   0.018   1.078   -0.996
H18   0.930   -1.169  0.811
H19   -0.602  -1.164  -0.020
H20   0.310   1.004   1.908
H21   -2.087  1.513   2.234
H22   -3.488  1.241   0.260
H23   -2.290  0.099   -0.478
H24   -1.669  -2.810  3.335
H25   -2.442  -1.732  2.185
H26   -1.048  -2.648  1.703
H27   1.890   -1.185  -1.654
H28   0.158   -1.794  -3.397
H29   -0.855  -0.361  -2.762
H30   2.010   -0.146  -3.881
H31   0.974   1.251   -3.279

Relaxed:
atom  x (Å)   y (Å)   z (Å)
C1    1.971   2.502   -0.089
C2    1.913   1.171   -0.127
C3    0.750   0.387   -0.657
C4    0.159   -0.529  0.423
C5    -0.424  0.234   1.597
C6    -1.759  0.880   1.404
C7    -2.554  0.731   0.344
S8    -0.475  -0.797  3.121
C9    -1.530  -2.117  2.512
O10   0.879   -1.386  3.271
C11   1.166   -0.443  -1.851
C12   0.138   -0.788  -2.890
C13   1.235   0.197   -3.202
H14   1.147   3.107   -0.447
H15   2.840   3.018   0.293
H16   2.751   0.587   0.243
H17   -0.017  1.094   -0.990
H18   0.949   -1.181  0.804
H19   -0.598  -1.168  -0.034
H20   0.292   1.000   1.915
H21   -2.089  1.519   2.217
H22   -3.506  1.236   0.295
H23   -2.276  0.116   -0.501
H24   -1.680  -2.795  3.349
H25   -2.481  -1.707  2.182
H26   -1.016  -2.634  1.705
H27   1.907   -1.204  -1.637
H28   0.179   -1.760  -3.356
H29   -0.858  -0.393  -2.750
H30   2.016   -0.114  -3.879
H31   0.968   1.241   -3.265

CS(=O)(=O)[C@H](CC(=O)O)c1ccccc1

Relaxed:
atom  x (Å)   y (Å)   z (Å)
C1    1.823   -2.000  1.182
S2    1.503   -1.724  -0.531
O3    1.310   -2.997  -1.166
O4    2.503   -0.827  -1.040
C5    -0.087  -0.885  -0.540
C6    -0.416  -0.576  -1.996
C7    -1.869  -0.214  -2.137
O8    -2.739  -0.503  -1.359
O9    -2.099  0.463   -3.277
C10   -0.110  0.322   0.360
C11   0.715   1.423   0.125
C12   0.674   2.521   0.977
C13   -0.191  2.532   2.067
C14   -1.020  1.441   2.301
C15   -0.979  0.342   1.451
H16   2.763   -2.546  1.213
H17   1.914   -1.045  1.689
H18   1.021   -2.602  1.601
H19   -0.792  -1.630  -0.171
H20   -0.240  -1.456  -2.619
H21   0.205   0.227   -2.388
H22   -3.051  0.622   -3.314
H23   1.405   1.410   -0.706
H24   1.321   3.366   0.791
H25   -0.222  3.388   2.726
H26   -1.701  1.446   3.140
H27   -1.636  -0.500  1.622

12.5 kcal/mol higher:
atom  x (Å)   y (Å)   z (Å)
C1    1.823   -2.000  1.182
S2    1.503   -1.724  -0.531
O3    1.310   -2.997  -1.166
O4    2.503   -0.827  -1.040
C5    -0.087  -0.885  -0.540
C6    -0.416  -0.576  -1.996
C7    -1.869  -0.214  -2.137
O8    -2.739  -0.503  -1.359
O9    -2.099  0.463   -3.277
C10   -0.110  0.322   0.360
C11   0.715   1.423   0.125
C12   0.674   2.521   0.977
C13   -0.191  2.532   2.067
C14   -1.020  1.441   2.301
C15   -0.979  0.342   1.451
H16   2.950   -2.655  1.220
H17   1.914   -1.045  1.689
H18   1.021   -2.602  1.601
H19   -0.792  -1.630  -0.171
H20   -0.240  -1.456  -2.619
H21   0.205   0.227   -2.388
H22   -3.051  0.622   -3.314
H23   1.405   1.410   -0.706
H24   1.321   3.366   0.791
H25   -0.222  3.388   2.726
H26   -1.701  1.446   3.140
H27   -1.636  -0.500  1.622

C=CO[C@H](C#CC)/C=C/[SiH3]

12.7 kcal/mol higher:
atom  x (Å)   y (Å)   z (Å)
C1    0.352   -1.578  -2.803
C2    0.911   -0.334  -2.658
O3    0.963   0.384   -1.557
C4    0.444   -0.084  -0.315
C5    -1.025  -0.199  -0.393
C6    -2.274  -0.206  -0.395
C7    -3.700  -0.196  -0.362
C8    0.912   0.711   0.813
C9    1.606   0.215   1.827
Si10  2.160   1.311   3.211
H11   0.398   -2.027  -3.757
H12   -0.196  -2.072  -2.007
H13   1.398   0.129   -3.524
H14   0.850   -1.181  -0.276
H15   -4.069  -0.693  0.485
H16   -4.087  0.819   -0.381
H17   -4.104  -0.750  -1.289
H18   0.641   1.747   0.702
H19   1.885   -0.829  1.838
H20   1.631   0.860   4.517
H21   3.650   1.271   3.326
H22   1.751   2.718   2.953

Relaxed:
atom  x (Å)   y (Å)   z (Å)
C1    0.337   -1.559  -2.806
C2    0.895   -0.357  -2.663
O3    0.961   0.409   -1.544
C4    0.427   -0.159  -0.349
C5    -1.040  -0.190  -0.373
C6    -2.246  -0.188  -0.367
C7    -3.705  -0.190  -0.380
C8    0.922   0.696   0.781
C9    1.609   0.221   1.825
Si10  2.182   1.307   3.215
H11   0.397   -2.034  -3.772
H12   -0.189  -2.072  -2.017
H13   1.386   0.148   -3.482
H14   0.818   -1.175  -0.236
H15   -4.094  -0.686  0.507
H16   -4.089  0.827   -0.399
H17   -4.079  -0.715  -1.256
H18   0.669   1.748   0.700
H19   1.828   -0.843  1.842
H20   1.602   0.862   4.497
H21   3.653   1.259   3.342
H22   1.755   2.691   2.936

NCC(CN)CCO

24.7 kcal/mol higher:
atom  x (Å)   y (Å)   z (Å)
N1    1.153   1.360   -0.673
C2    -0.249  1.302   -0.479
C3    -0.839  0.059   0.062
C4    -0.439  -1.011  -0.948
N5    -0.707  -0.562  -2.316
C6    -0.551  -0.395  1.501
C7    0.883   -0.767  1.853
O8    1.778   0.322   1.840
H9    1.220   0.914   -1.581
H10   1.525   2.294   -0.782
H11   -0.359  2.095   0.557
H12   -0.864  1.856   -1.117
H13   -1.928  0.172   -0.001
H14   -0.951  -1.945  -0.685
H15   0.629   -1.205  -0.873
H16   -1.698  -0.393  -2.440
H17   -0.456  -1.282  -2.978
H18   -0.877  0.390   2.188
H19   -1.175  -1.272  1.706
H20   0.896   -1.163  2.868
H21   1.237   -1.570  1.196
H22   1.786   0.669   0.928

Relaxed:
atom  x (Å)   y (Å)   z (Å)
N1    1.153   1.360   -0.673
C2    -0.267  1.434   -0.306
C3    -0.839  0.059   0.062
C4    -0.439  -1.011  -0.948
N5    -0.707  -0.562  -2.316
C6    -0.551  -0.395  1.501
C7    0.883   -0.767  1.853
O8    1.778   0.322   1.840
H9    1.220   0.914   -1.581
H10   1.525   2.294   -0.782
H11   -0.359  2.095   0.557
H12   -0.864  1.856   -1.117
H13   -1.928  0.172   -0.001
H14   -0.951  -1.945  -0.685
H15   0.629   -1.205  -0.873
H16   -1.698  -0.393  -2.440
H17   -0.456  -1.282  -2.978
H18   -0.877  0.390   2.188
H19   -1.175  -1.272  1.706
H20   0.896   -1.163  2.868
H21   1.237   -1.570  1.196
H22   1.786   0.669   0.928

OC(O)(CC(F)F)c1ccco1

6.4 kcal/mol higher:
atom  x (Å)   y (Å)   z (Å)
O1    -1.187  0.880   -1.203
C2    -0.700  0.264   -0.076
O3    -1.701  -0.329  0.758
C4    0.084   1.212   0.868
C5    -0.811  2.193   1.514
F6    -1.453  3.014   0.585
F7    -0.095  3.090   2.285
C8    0.248   -0.806  -0.546
C9    0.367   -2.155  -0.297
C10   1.479   -2.626  -1.007
C11   1.995   -1.575  -1.663
O12   1.314   -0.444  -1.373
H13   -1.602  1.692   -0.967
H14   -2.223  -0.860  0.145
H15   0.608   0.642   1.614
H16   0.828   1.779   0.275
H17   -1.586  1.775   2.144
H18   -0.298  -2.701  0.392
H19   1.897   -3.668  -1.042
H20   2.833   -1.412  -2.323

Relaxed:
atom  x (Å)   y (Å)   z (Å)
O1    -1.182  0.870   -1.210
C2    -0.653  0.254   -0.069
O3    -1.671  -0.320  0.718
C4    0.086   1.233   0.843
C5    -0.826  2.217   1.523
F6    -1.470  2.994   0.591
F7    -0.091  3.063   2.286
C8    0.273   -0.820  -0.552
C9    0.355   -2.145  -0.274
C10   1.484   -2.632  -1.012
C11   1.995   -1.561  -1.663
O12   1.270   -0.442  -1.393
H13   -1.583  1.703   -0.942
H14   -2.212  -0.851  0.125
H15   0.597   0.668   1.622
H16   0.827   1.776   0.260
H17   -1.590  1.761   2.146
H18   -0.295  -2.698  0.378
H19   1.858   -3.639  -1.049
H20   2.827   -1.429  -2.329